Computed geometry and vibrations (gas phase, Å, at the energy minimum):

COC(C)(CC#N)OC, C6H11NO2:

Vibrational wavenumbers, cm⁻¹: 70, 103, 125, 132, 169, 209, 251, 272, 310, 343, 379, 381, 411, 447, 569, 643, 772, 873, 922, 941, 974, 1096, 1102, 1146, 1171, 1186, 1188, 1206, 1228, 1272, 1315, 1339, 1422, 1467, 1473, 1478, 1492, 1501, 1510, 1514, 1522, 1527, 2302, 3028, 3034, 3058, 3086, 3099, 3105, 3135, 3145, 3149, 3152, 3153
Zero-point energy: 105.6 kcal/mol
Entropy at 298.15 K (vibrations below 60 cm^-1 counted as 60): 415.6 J/(mol K)
Rotational constants (GHz): 2.699, 1.197, 1.034

20
COC(C)(CC#N)OC
H 1.3729 -1.0055 -1.5444
C 1.2102 -1.3330 1.4620
H 2.0578 -0.7578 1.0897
C -0.2389 0.0743 0.1960
C -0.5489 0.9827 1.3682
C 1.2186 0.0631 -1.6958
H -1.2514 -0.9093 -1.4348
H 0.4941 0.2206 -2.4969
O 0.1009 -1.2375 0.5823
H -1.2741 0.5082 2.0265
O 0.8085 0.6996 -0.4953
N -2.2654 2.0398 -1.8731
H -0.9529 1.9236 1.0011
H -2.2807 -0.5378 -0.0625
H 1.4740 -2.3852 1.5016
C -1.9192 1.0699 -1.3482
H 2.1568 0.5284 -1.9799
H 0.3596 1.2003 1.9236
H 0.9543 -0.9921 2.4658
C -1.4760 -0.1526 -0.6857

NC/C=C(\C=O)C1CC1, C7H11NO:

Vibrational wavenumbers, cm⁻¹: 44, 54, 98, 142, 183, 226, 250, 289, 362, 428, 492, 543, 646, 731, 796, 828, 839, 888, 935, 955, 964, 1010, 1041, 1052, 1083, 1090, 1131, 1162, 1170, 1201, 1211, 1248, 1314, 1356, 1419, 1423, 1439, 1474, 1514, 1518, 1659, 1696, 1734, 2974, 3037, 3071, 3147, 3154, 3162, 3176, 3234, 3247, 3508, 3598
Zero-point energy: 107.2 kcal/mol
Entropy at 298.15 K (vibrations below 60 cm^-1 counted as 60): 411.1 J/(mol K)
Rotational constants (GHz): 2.088, 1.110, 0.798

20
NC/C=C(\C=O)C1CC1
H 1.4286 2.2393 0.3835
H -0.4578 -2.2382 0.7611
H -1.9257 -2.2144 -1.9698
H 0.1476 2.2970 -1.1192
C 1.4189 1.4201 1.1038
H 3.0002 0.3898 0.3168
H -2.5492 -0.3307 -0.5166
C -1.5313 -0.6779 -0.4085
C 0.3555 0.4111 0.7994
N 2.7004 0.7232 1.2233
C -0.5432 0.4103 -0.2011
H 1.1960 1.8577 2.0791
H 3.4157 1.3531 1.5591
C -1.1693 -1.8380 -1.2993
H -2.2287 -2.5622 0.5189
H 0.3481 -0.4228 1.4923
O -1.4801 1.5765 -2.0369
H -0.1597 -1.8629 -1.6816
C -1.3459 -2.0431 0.1798
C -0.6201 1.5120 -1.1842